Reaction thermochemistry (computed, gas phase, 298.15 K, from a machine-learned potential, ±4 kJ/mol):

| reaction | type | ΔH (kJ/mol) |
| --- | --- | --- |
| C[Si](C)(C)c1cccc(P(C)(C)=O)c1 + nitric acid, O[N+](=O)[O-] → C[Si](C)(C)c1cc(P(C)(C)=O)ccc1[N+](=O)[O-] + water, O | nitration of the aromatic ring with nitric acid | -124 |
| CC(OO)C(F)(F)F → CC(=O)C(F)(F)F + water, O | loss of water from the hydroperoxide | -231 |
| CC(=O)Oc1cccc(C=CCCO)c1 + hydrogen bromide, Br → CC(=O)Oc1cccc(C(Br)CCCO)c1 | addition of hydrogen bromide to the C=C bond | -61 |
| O=[N+]([O-])c1ccc(CCOO)cc1 + nitric acid, O[N+](=O)[O-] → O=[N+]([O-])c1ccc(CCOO)cc1[N+](=O)[O-] + water, O | nitration of the aromatic ring with nitric acid | -82 |
| COC(=O)c1ncc(C(F)(F)F)cn1 + nitric acid, O[N+](=O)[O-] → COC(=O)c1ncc(C(F)(F)F)c([N+](=O)[O-])n1 + water, O | nitration of the aromatic ring with nitric acid | -84 |
| C#CC1CCC(Cl)CC1 + chlorine, ClCl → C#CC1CCC(Cl)C(Cl)C1 + hydrogen chloride, Cl | chlorination of a saturated carbon | -122 |
| CN(C=O)CC=O + hydrogen, [H][H] → CN(C=O)CCO | hydrogenation of the C=O bond | -80 |